## Acidities (calculated, gas phase, 298.15 K, ±0.03 eV)

### COC(=O)c1cc(C(N)=O)cc(C#N)n1

ion formed: atom | deprotonation enthalpy (eV)
COC(=O)c1cc(C([NH-])=O)cc(C#N)n1: N | 14.606

### COC(=O)c1cc(CN)cc(Br)n1

COC(=O)c1cc(C[NH-])cc(Br)n1: N | 16.302

### COC(=O)c1cc(CO)nc(C2CC2)c1

COC(=O)c1cc(C[O-])nc(C2CC2)c1: O | 15.898

### COC(=O)c1cc(NC(C)=O)cc(CN)n1

COC(=O)c1cc([N-]C(C)=O)cc(CN)n1: N | 14.596
[CH2-]C(=O)Nc1cc(CN)nc(C(=O)OC)c1: C | 15.435
COC(=O)c1cc(NC(C)=O)cc(C[NH-])n1: N | 16.550